# Oxidation of the sulfur atom with hydrogen peroxide with OO by substituent (computed, isolated molecules, 298.15 K, machine-learned potential, ±0.03 eV)

substituent	molecule	product	reaction enthalpy (eV)
trifluoromethyl	COCCSCC(F)(F)F	COCCS(=O)CC(F)(F)F + O	-2.118
H	COCCSC	COCCS(C)=O + O	-2.286
cyclobutyl	COCCSCC1CCC1	COCCS(=O)CC1CCC1 + O	-2.279
methoxymethyl	COCCSCCOC	COCCS(=O)CCOC + O	-2.287
propynyl	CC#CCSCCOC	CC#CCS(=O)CCOC + O	-2.289
2-furyl	COCCSCc1ccco1	COCCS(=O)Cc1ccco1 + O	-2.274
acetoxy	COCCSCOC(C)=O	COCCS(=O)COC(C)=O + O	-2.188